Conformers (calculated, isolated molecules, atoms numbered as in the SMILES, hydrogens last, from a machine-learned potential, ±0.004 eV)

CS[C@H](C)CCF

conformer: shape | ΔE (eV)
1: C1-S2-C3-C4 -75°; S2-C3-C5-C6 -70°; C3-C5-C6-F7 -63° | 0.000
2: C1-S2-C3-C4 57°; S2-C3-C5-C6 -64°; C3-C5-C6-F7 -63° | 0.016
3: C1-S2-C3-C4 -71°; S2-C3-C5-C6 -179°; C3-C5-C6-F7 58° | 0.028
4: C1-S2-C3-C4 -165°; S2-C3-C5-C6 -174°; C3-C5-C6-F7 61° | 0.030
5: C1-S2-C3-C4 -166°; S2-C3-C5-C6 -169°; C3-C5-C6-F7 -72° | 0.062

CS[C@H](C)CCOC(C)=O

1: C1-S2-C3-C4 -81°; S2-C3-C5-C6 -85°; C3-C5-C6-O7 70°; C5-C6-O7-C8 -94°; C6-O7-C8-C9 176° | 0.000
2: C1-S2-C3-C4 -73°; S2-C3-C5-C6 -65°; C3-C5-C6-O7 -173°; C5-C6-O7-C8 81°; C6-O7-C8-C9 179° | 0.007
3: C1-S2-C3-C4 66°; S2-C3-C5-C6 -56°; C3-C5-C6-O7 -177°; C5-C6-O7-C8 81°; C6-O7-C8-C9 -180° | 0.011
4: C1-S2-C3-C4 -71°; S2-C3-C5-C6 -179°; C3-C5-C6-O7 58°; C5-C6-O7-C8 -179°; C6-O7-C8-C9 179° | 0.012
5: C1-S2-C3-C4 -167°; S2-C3-C5-C6 -176°; C3-C5-C6-O7 61°; C5-C6-O7-C8 -179°; C6-O7-C8-C9 180° | 0.013

CS[C@H](C)CCS(C)(=O)=O

1: C1-S2-C3-C4 180°; S2-C3-C5-C6 60°; C3-C5-C6-S7 -155°; C5-C6-S7-C8 178° | 0.000
2: C1-S2-C3-C4 -86°; S2-C3-C5-C6 -62°; C3-C5-C6-S7 -67°; C5-C6-S7-C8 -170° | 0.004
3: C1-S2-C3-C4 72°; S2-C3-C5-C6 -55°; C3-C5-C6-S7 173°; C5-C6-S7-C8 -178° | 0.005
4: C1-S2-C3-C4 -71°; S2-C3-C5-C6 -67°; C3-C5-C6-S7 -175°; C5-C6-S7-C8 -69° | 0.031
5: C1-S2-C3-C4 -68°; S2-C3-C5-C6 -60°; C3-C5-C6-S7 -168°; C5-C6-S7-C8 -177° | 0.033

CS[C@H](C)CC[N+](=O)[O-]

1: C1-S2-C3-C4 -81°; S2-C3-C5-C6 -69°; C3-C5-C6-N7 -64°; C5-C6-N7-O8 -66° | 0.000
2: C1-S2-C3-C4 -165°; S2-C3-C5-C6 -173°; C3-C5-C6-N7 59°; C5-C6-N7-O8 61° | 0.019
3: C1-S2-C3-C4 55°; S2-C3-C5-C6 -61°; C3-C5-C6-N7 -66°; C5-C6-N7-O8 -27° | 0.021
4: C1-S2-C3-C4 -69°; S2-C3-C5-C6 -179°; C3-C5-C6-N7 58°; C5-C6-N7-O8 68° | 0.034
5: C1-S2-C3-C4 -69°; S2-C3-C5-C6 -61°; C3-C5-C6-N7 -170°; C5-C6-N7-O8 -87° | 0.044

CSCC[C@H](C)C(F)(F)F

1: C1-S2-C3-C4 -62°; S2-C3-C4-C5 -55°; C3-C4-C5-C6 -62°; C4-C5-C7-F8 -57° | 0.000
2: C1-S2-C3-C4 -178°; S2-C3-C4-C5 -59°; C3-C4-C5-C6 -58°; C4-C5-C7-F8 -177° | 0.029
3: C1-S2-C3-C4 72°; S2-C3-C4-C5 -177°; C3-C4-C5-C6 -64°; C4-C5-C7-F8 -58° | 0.047
4: C1-S2-C3-C4 66°; S2-C3-C4-C5 58°; C3-C4-C5-C6 -159°; C4-C5-C7-F8 -58° | 0.051
5: C1-S2-C3-C4 -69°; S2-C3-C4-C5 -173°; C3-C4-C5-C6 -62°; C4-C5-C7-F8 63° | 0.054

CSCC[C@H](C)C1CC1

1: C1-S2-C3-C4 -62°; S2-C3-C4-C5 -57°; C3-C4-C5-C6 -59°; C4-C5-C7-C8 -153° | 0.000
2: C1-S2-C3-C4 -72°; S2-C3-C4-C5 178°; C3-C4-C5-C6 -175°; C4-C5-C7-C8 -90° | 0.017
3: C1-S2-C3-C4 71°; S2-C3-C4-C5 175°; C3-C4-C5-C6 -174°; C4-C5-C7-C8 -161° | 0.020
4: C1-S2-C3-C4 96°; S2-C3-C4-C5 -64°; C3-C4-C5-C6 -65°; C4-C5-C7-C8 -153° | 0.044
5: C1-S2-C3-C4 180°; S2-C3-C4-C5 178°; C3-C4-C5-C6 62°; C4-C5-C7-C8 -147° | 0.053